**Isomers of C9H16Si (calculated, isolated molecules, 298.15 K, ±0.009 eV)**

{"isomer": "CC#C/C=C\\C[Si](C)(C)C", "delta_h_relative_to_the_lowest_isomer_listed_ev": 0.000}
{"isomer": "CC#C/C=C/C[Si](C)(C)C", "delta_h_relative_to_the_lowest_isomer_listed_ev": 0.060}